Computed isomers of C8H8ClN3O2 (gas phase, 298.15 K, machine-learned potential, ±1 kJ/mol):

| isomer | enthalpy above the lowest of these (kJ/mol) |
| --- | --- |
| CC(=O)N(/C=N/O)c1ccnc(Cl)c1 | 0 |
| CC(=O)N(/C=N\O)c1ccnc(Cl)c1 | 6 |